**Bonds broken and formed, calculated (isolated molecules, 298.15 K, bond dissociation enthalpies in kJ/mol, ±2 kJ/mol)**

C=CCBCC + O (water) → C=CCBCO + C (methane)
Broken: C-C in C=CCBCC 337.3, O-H in O (water) 496.4
Formed: C-O in C=CCBCO 354.3, C-H in C (methane) 438.0
ΔH = 833.7 - 792.3 = 41.4 kJ/mol

C=CCOC(C=C)N(C)C + C (methane) → C=CC (propene) + C=CCOCN(C)C
Broken: C-C in C=CCOC(C=C)N(C)C 397.1, C-H in C (methane) 438.0
Formed: C-C in C=CC (propene) 423.0, C-H in C=CCOCN(C)C 391.7
ΔH = 835.1 - 814.7 = 20.4 kJ/mol

CSc1cc2cccc(C(C)C)c2[nH]1 + Cl (hydrogen chloride) → CSc1cc2cccc(C(C)Cl)c2[nH]1 + C (methane)
Broken: C-C in CSc1cc2cccc(C(C)C)c2[nH]1 316.1, Cl-H in Cl (hydrogen chloride) 431.1
Formed: C-Cl in CSc1cc2cccc(C(C)Cl)c2[nH]1 305.0, C-H in C (methane) 438.0
ΔH = 747.2 - 743.0 = 4.2 kJ/mol

N#Cc1cc2ccc(C(N)=O)cc2o1 + C (methane) → CNC(=O)c1ccc2cc(C#N)oc2c1 + [H][H] (hydrogen)
Broken: N-H in N#Cc1cc2ccc(C(N)=O)cc2o1 461.8, C-H in C (methane) 438.0
Formed: N-C in CNC(=O)c1ccc2cc(C#N)oc2c1 390.3, H-H in [H][H] (hydrogen) 435.4
ΔH = 899.8 - 825.7 = 74.1 kJ/mol